## Computed conformers (isolated molecules, atoms numbered as in the SMILES, hydrogens last, machine-learned potential, ±0.1 kcal/mol)

### C[C@H]1CCC[C@@H]1C[C@H]1[C@@H](F)CCCC[C@H]1F

| conformer | shape | relative energy (kcal/mol) |
| --- | --- | --- |
| 1 | C5-C6-C7-C8 62°; C6-C7-C8-C9 72° | 0.00 |
| 2 | C5-C6-C7-C8 63°; C6-C7-C8-C9 88° | 0.66 |
| 3 | C5-C6-C7-C8 61°; C6-C7-C8-C9 61° | 1.02 |
| 4 | C5-C6-C7-C8 169°; C6-C7-C8-C9 178° | 1.22 |

### C[C@H]1CCC[C@H]1CCCc1cccc(C(F)F)c1

| conformer | shape | relative energy (kcal/mol) |
| --- | --- | --- |
| 1 | C5-C6-C7-C8 -178°; C6-C7-C8-C9 -175°; C7-C8-C9-C10 64°; C8-C9-C10-C11 -107°; C13-C14-C15-F16 -39° | 0.00 |
| 2 | C5-C6-C7-C8 -179°; C6-C7-C8-C9 -176°; C7-C8-C9-C10 64°; C8-C9-C10-C11 -103°; C13-C14-C15-F16 -149° | 0.04 |
| 3 | C5-C6-C7-C8 -176°; C6-C7-C8-C9 178°; C7-C8-C9-C10 -62°; C8-C9-C10-C11 108°; C13-C14-C15-F16 43° | 0.62 |
| 4 | C5-C6-C7-C8 -62°; C6-C7-C8-C9 -62°; C7-C8-C9-C10 -59°; C8-C9-C10-C11 -74°; C13-C14-C15-F16 26° | 0.64 |
| 5 | C5-C6-C7-C8 -178°; C6-C7-C8-C9 179°; C7-C8-C9-C10 180°; C8-C9-C10-C11 84°; C13-C14-C15-F16 172° | 0.68 |